# Isomers (computed, gas phase, 298.15 K)

## C12H18N2O3S (±1.2 kJ/mol)

| isomer | enthalpy above the lowest of these (kJ/mol) |
| --- | --- |
| CCOc1ccoc1N(C)[C@H]1SC[C@@H]1C(=O)NC | 0 |
| CCOc1ccoc1N(C)[C@H]1SC[C@H]1C(=O)NC | 5 |

## C15H28N6O (±1.3 kJ/mol)

| isomer | enthalpy above the lowest of these (kJ/mol) |
| --- | --- |
| CC(=O)[C@H]1NN[C@H]2[C@@H]1CNCCC[C@@H]2/N=N/C1CCNCC1 | 0 |
| CC(=O)[C@H]1NN[C@H]2[C@@H]1CNCCC[C@H]2/N=N/C1CCNCC1 | 11 |

## C10H12O2S (±1 kJ/mol)

| isomer | enthalpy above the lowest of these (kJ/mol) |
| --- | --- |
| CS(=O)(=O)[C@H]1C[C@@H]1c1ccccc1 | 0 |
| CS(=O)(=O)[C@H]1C[C@H]1c1ccccc1 | 7 |

## C12H17N3 (±1 kJ/mol)

| isomer | enthalpy above the lowest of these (kJ/mol) |
| --- | --- |
| C[C@H]1C[C@@](C)(/C=N/c2cccnc2)CN1 | 0 |
| C[C@H]1C[C@](C)(/C=N/c2cccnc2)CN1 | 4 |
| C[C@H]1C[C@@](C)(/C=N\c2cccnc2)CN1 | 24 |
| C[C@H]1C[C@](C)(/C=N\c2cccnc2)CN1 | 24 |

## C9H11ClOS (±0.9 kJ/mol)

| isomer | enthalpy above the lowest of these (kJ/mol) |
| --- | --- |
| C[S@](=O)[C@H](Cl)Cc1ccccc1 | 0 |
| C[S@](=O)[C@@H](Cl)Cc1ccccc1 | 3 |

## C9H16O2Si (±2 kJ/mol)

| isomer | enthalpy above the lowest of these (kJ/mol) |
| --- | --- |
| C=C[C@H]([SiH3])C[C@H](C=C)OC(C)=O | 0 |
| C=C[C@H](OC(=O)C[SiH3])C1CCC1 | 13 |
| C=C[C@H]([SiH3])C[C@@H](C=C)C(=O)OC | 20 |